## Computed reaction enthalpies from bond strengths (gas phase, 298.15 K, bond dissociation enthalpies in kJ/mol, machine-learned potential, ±2 kJ/mol)

C=CC=C(C(=O)CF)N(C)C + OO (hydrogen peroxide) → OCF + C=CC=C(C(=O)O)N(C)C; broken C-C in C=CC=C(C(=O)CF)N(C)C 336, O-O in OO (hydrogen peroxide) 210; formed C-O in OCF 432, C-O in C=CC=C(C(=O)O)N(C)C 446; ΔH 546 - 878 = -332 kJ/mol